Enthalpies of isomers, computed (isolated molecules, 298.15 K)

C5H6F3NO3 (±2 kJ/mol):

| isomer | ΔH relative to the lowest isomer listed (kJ/mol) |
| --- | --- |
| O=C(O)C[N@@]1C[C@@H]1OC(F)(F)F | 93.8 |
| CC(=O)O[C@@H]1C[N@@]1OC(F)(F)F | 231.5 |
| N[C@@H]1C(=O)OC[C@H]1OC(F)(F)F | 0.0 |

C12H13NO (±1 kJ/mol):

| isomer | ΔH relative to the lowest isomer listed (kJ/mol) |
| --- | --- |
| Cc1ccc(/C=C\C=N/[C@@H]2CO2)cc1 | 30.1 |
| Cc1ccc(/C=C\C=N\[C@@H]2CO2)cc1 | 13.1 |
| Cc1ccc(/C=C/C=N\[C@@H]2CO2)cc1 | 15.3 |
| Cc1ccc(/C=C/C=N/[C@@H]2CO2)cc1 | 0.0 |